# Calculated bonds broken and formed (isolated molecules, 298.15 K, bond dissociation enthalpies in kJ/mol, ±2 kJ/mol)

C=CC1C(F)N1C=NO + CCl (chloromethane) -> C (methane) + C=CC1N(C=NO)C1(F)Cl
Broken: H-C in C=CC1C(F)N1C=NO 452.4, C-Cl in CCl (chloromethane) 349.7
Formed: H-C in C (methane) 438.0, C-Cl in C=CC1N(C=NO)C1(F)Cl 372.0
ΔH = 802.1 - 810.0 = -7.9 kJ/mol

O=Cc1cnccc1F + O (water) -> O=CO (formic acid) + Fc1ccncc1
Broken: C-C in O=Cc1cnccc1F 413.2, O-H in O (water) 496.4
Formed: C-O in O=CO (formic acid) 456.8, C-H in Fc1ccncc1 484.3
ΔH = 909.6 - 941.1 = -31.5 kJ/mol

CC(=O)C(C)(N)O + N (ammonia) -> NO (hydroxylamine) + CC(=O)C(C)N
Broken: O-C in CC(=O)C(C)(N)O 333.4, N-H in N (ammonia) 448.6
Formed: O-N in NO (hydroxylamine) 265.9, C-H in CC(=O)C(C)N 314.1
ΔH = 782.0 - 580.0 = 202.0 kJ/mol